Enthalpies of homolysis (computed, gas phase, 298.15 K, ±0.03 eV)

CC(C)(C)C1CN(Cc2ccccc2)CCO1:

bond: radicals formed | enthalpy of homolysis (eV)
C-C: methyl radical, [CH3] + C[C](C)C1CN(Cc2ccccc2)CCO1 | 3.778
C-C: tert-butyl radical, C[C](C)C + [CH]1CN(Cc2ccccc2)CCO1 | 3.699
C-N: CC(C)(C)C1C[N]CCO1 + benzyl radical, [CH2]c1ccccc1 | 3.006
C-C: [CH2]N1CCOC(C(C)(C)C)C1 + phenyl radical, [c]1ccccc1 | 4.153
C-H: [CH2]C(C)(C)C1CN(Cc2ccccc2)CCO1 + hydrogen atom, [H] | 4.404
C-H: CC(C)(C)[C]1CN(Cc2ccccc2)CCO1 + hydrogen atom, [H] | 4.155
C-H: CC(C)(C)C1[CH]N(Cc2ccccc2)CCO1 + hydrogen atom, [H] | 4.014
C-H: CC(C)(C)C1CN([CH]c2ccccc2)CCO1 + hydrogen atom, [H] | 3.677
C-H: CC(C)(C)C1CN(Cc2[c]cccc2)CCO1 + hydrogen atom, [H] | 4.883
C-H: CC(C)(C)C1CN(Cc2c[c]ccc2)CCO1 + hydrogen atom, [H] | 4.871
C-H: CC(C)(C)C1CN(Cc2cc[c]cc2)CCO1 + hydrogen atom, [H] | 4.884
C-H: CC(C)(C)C1CN(Cc2ccccc2)[CH]CO1 + hydrogen atom, [H] | 4.033
C-H: CC(C)(C)C1CN(Cc2ccccc2)C[CH]O1 + hydrogen atom, [H] | 4.198

CC(=O)Oc1ccc2cccc(S)c2c1:

C-C: methyl radical, [CH3] + O=[C]Oc1ccc2cccc(S)c2c1 | 4.052
C-O: acetyl radical, C[C]=O + [O]c1ccc2cccc(S)c2c1 | 3.185
C-O: CC([O])=O + Sc1cccc2cc[c]cc12 | 4.346
C-S: CC(=O)Oc1ccc2ccc[c]c2c1 + sulfanyl radical, [SH] | 3.817
C-H: [CH2]C(=O)Oc1ccc2cccc(S)c2c1 + hydrogen atom, [H] | 4.277
C-H: CC(=O)Oc1[c]cc2cccc(S)c2c1 + hydrogen atom, [H] | 4.950
C-H: CC(=O)Oc1c[c]c2cccc(S)c2c1 + hydrogen atom, [H] | 4.917
C-H: CC(=O)Oc1ccc2[c]ccc(S)c2c1 + hydrogen atom, [H] | 4.922
C-H: CC(=O)Oc1ccc2c[c]cc(S)c2c1 + hydrogen atom, [H] | 4.895
C-H: CC(=O)Oc1ccc2cc[c]c(S)c2c1 + hydrogen atom, [H] | 4.889
S-H: CC(=O)Oc1ccc2cccc([S])c2c1 + hydrogen atom, [H] | 3.402
C-H: CC(=O)Oc1[c]c2c(S)cccc2cc1 + hydrogen atom, [H] | 4.823

CC(=O)Oc1ccc2nc(C3CC3)[nH]c2c1:

C-C: methyl radical, [CH3] + O=[C]Oc1ccc2nc(C3CC3)[nH]c2c1 | 4.091
C-O: acetyl radical, C[C]=O + [O]c1ccc2nc(C3CC3)[nH]c2c1 | 3.114
C-O: CC([O])=O + [c]1ccc2nc(C3CC3)[nH]c2c1 | 4.334
C-C: CC(=O)Oc1ccc2n[c][nH]c2c1 + [CH]1CC1 | 5.198
C-H: [CH2]C(=O)Oc1ccc2nc(C3CC3)[nH]c2c1 + hydrogen atom, [H] | 4.265
C-H: CC(=O)Oc1[c]cc2nc(C3CC3)[nH]c2c1 + hydrogen atom, [H] | 4.982
C-H: CC(=O)Oc1c[c]c2nc(C3CC3)[nH]c2c1 + hydrogen atom, [H] | 4.973
C-H: CC(=O)Oc1ccc2nc([C]3CC3)[nH]c2c1 + hydrogen atom, [H] | 4.354
C-H: CC(=O)Oc1ccc2nc(C3[CH]C3)[nH]c2c1 + hydrogen atom, [H] | 4.760
N-H: CC(=O)Oc1ccc2c(c1)[N]C(C1CC1)=N2 + hydrogen atom, [H] | 4.146
C-H: CC(=O)Oc1[c]c2[nH]c(C3CC3)nc2cc1 + hydrogen atom, [H] | 4.929